Conformers (calculated, isolated molecules, atoms numbered as in the SMILES, hydrogens last, ±0.004 eV)

CC(=O)NC=C=CCc1ccncc1:

conformer,shape,energy above the lowest (eV)
1,C1-C2-N4-C5 -179°; C2-N4-C5-C6 -180°; C6-C7-C8-C9 7°; C7-C8-C9-C10 93°,0.000
2,C1-C2-N4-C5 177°; C2-N4-C5-C6 179°; C6-C7-C8-C9 114°; C7-C8-C9-C10 92°,0.016
3,C1-C2-N4-C5 180°; C2-N4-C5-C6 177°; C6-C7-C8-C9 114°; C7-C8-C9-C10 104°,0.018
4,C1-C2-N4-C5 -178°; C2-N4-C5-C6 179°; C6-C7-C8-C9 -119°; C7-C8-C9-C10 -105°,0.020
5,C1-C2-N4-C5 -1°; C2-N4-C5-C6 -179°; C6-C7-C8-C9 115°; C7-C8-C9-C10 -78°,0.106

CCOCNCc1ocnc1N(C)c1nc(N)co1:

conformer,shape,energy above the lowest (eV)
1,C1-C2-O3-C4 -178°; C2-O3-C4-N5 -66°; O3-C4-N5-C6 -74°; C4-N5-C6-C7 177°; N5-C6-C7-O8 -72°,0.000
2,C1-C2-O3-C4 71°; C2-O3-C4-N5 170°; O3-C4-N5-C6 -64°; C4-N5-C6-C7 91°; N5-C6-C7-O8 93°,0.011
3,C1-C2-O3-C4 -82°; C2-O3-C4-N5 167°; O3-C4-N5-C6 59°; C4-N5-C6-C7 -171°; N5-C6-C7-O8 -132°,0.057
4,C1-C2-O3-C4 -72°; C2-O3-C4-N5 -167°; O3-C4-N5-C6 59°; C4-N5-C6-C7 176°; N5-C6-C7-O8 -59°,0.063
5,C1-C2-O3-C4 179°; C2-O3-C4-N5 -67°; O3-C4-N5-C6 -81°; C4-N5-C6-C7 73°; N5-C6-C7-O8 50°,0.068

CC(C)COC(=O)c1ccnc(NN)c1:

conformer,shape,energy above the lowest (eV)
1,C1-C2-C4-O5 -180°; C2-C4-O5-C6 83°; C4-O5-C6-O7 0°; O5-C6-C8-C9 2°; N11-C12-N13-N14 15°,0.000
2,C1-C2-C4-O5 -174°; C2-C4-O5-C6 -179°; C4-O5-C6-O7 1°; O5-C6-C8-C9 -2°; N11-C12-N13-N14 -15°,0.001
3,C1-C2-C4-O5 -178°; C2-C4-O5-C6 83°; C4-O5-C6-O7 2°; O5-C6-C8-C9 -177°; N11-C12-N13-N14 16°,0.004
4,C1-C2-C4-O5 -61°; C2-C4-O5-C6 -178°; C4-O5-C6-O7 0°; O5-C6-C8-C9 -179°; N11-C12-N13-N14 -15°,0.007
5,C1-C2-C4-O5 61°; C2-C4-O5-C6 105°; C4-O5-C6-O7 3°; O5-C6-C8-C9 -177°; N11-C12-N13-N14 15°,0.033